Enthalpies of isomers (computed, isolated molecules, 298.15 K)

**C8H16N2O (±0.9 kJ/mol)**

isomer,relative enthalpy (kJ/mol)
CC(=O)[C@@H]1CCC[C@H](CN)N1,0.0
CC(=O)[C@@H]1CCC[C@@H](CN)N1,2.5

**C11H12O2 (±2 kJ/mol)**

isomer,relative enthalpy (kJ/mol)
C=Cc1cc(C)cc(C(=O)OC)c1,0.0
COc1ccc([C@@H]2C[C@H]2C=O)cc1,130.8
C#CC[C@@H](C=C)OC(=O)CC#CC,353.1

**C15H21ClO2 (±1.2 kJ/mol)**

isomer,relative enthalpy (kJ/mol)
CCO[C@@H]1CCC[C@H](Oc2ccc(Cl)cc2)CC1,0.0
CCO[C@@H]1CCC[C@@H](Oc2ccc(Cl)cc2)CC1,0.5

**C7H13NO2 (±0.8 kJ/mol)**

isomer,relative enthalpy (kJ/mol)
CC(=O)C/C(O)=C/N(C)C,0.0
CC(=O)C/C(O)=C\N(C)C,11.6

**C10H16FN3O2 (±3 kJ/mol)**

isomer,relative enthalpy (kJ/mol)
CCO[C@@H](CCO)N(C)c1ccc(F)nn1,0.0
C[C@@]1(C#N)CC[C@H](F)O[C@@H](NC/C=N\O)C1,31.6
Cc1onnc1N(CF)[C@@H](CC=O)C(C)C,53.8

**C5H9ClO (±1.4 kJ/mol)**

isomer,relative enthalpy (kJ/mol)
O[C@@H]1CC[C@H](Cl)C1,0.0
C/C=C(\O)CCCl,43.1
C[C@@H](O)/C=C/CCl,64.1
C=CC[C@@H](O)CCl,64.3
O[C@@H](Cl)C1CCC1,73.6
CCCO/C=C/Cl,106.3
COCC/C=C\Cl,118.6
COC/C=C/CCl,123.2